**Enthalpies of homolysis of CC(=O)CC(O)C(=O)CO, computed (gas phase, 298.15 K, ±0.5 kcal/mol)**

| bond | radicals formed | enthalpy of homolysis (kcal/mol) |
| --- | --- | --- |
| O-H | CC(=O)CC([O])C(=O)CO + hydrogen atom ([H]) | 108.0 |
| O-H | CC(=O)CC(O)C(=O)C[O] + hydrogen atom ([H]) | 107.9 |
| C-H | [CH2]C(=O)CC(O)C(=O)CO + hydrogen atom ([H]) | 96.5 |
| C-H | CC(=O)[CH]C(O)C(=O)CO + hydrogen atom ([H]) | 94.7 |
| C-O | CC(=O)C[CH]C(=O)CO + hydroxyl radical ([OH]) | 89.6 |
| C-O | [CH2]C(=O)C(O)CC(C)=O + hydroxyl radical ([OH]) | 89.4 |
| C-C | methyl radical ([CH3]) + O=[C]CC(O)C(=O)CO | 87.3 |
| C-C | acetyl radical (C[C]=O) + [CH2]C(O)C(=O)CO | 86.3 |
| C-C | CC(=O)CC(O)[C]=O + [CH2]O | 84.3 |
| C-C | CC(=O)C[CH]O + O=[C]CO | 82.6 |
| C-H | CC(=O)C[C](O)C(=O)CO + hydrogen atom ([H]) | 80.9 |
| C-H | CC(=O)CC(O)C(=O)[CH]O + hydrogen atom ([H]) | 80.0 |
| C-C | [CH2]C(C)=O + O=C([CH]O)CO | 68.4 |